# Calculated tautomers (gas phase, 298.15 K, from a machine-learned potential, ±0.02 eV)

| tautomer A | tautomer B | ΔH (A to B) (eV) | ΔG (A to B) (eV) |
| --- | --- | --- | --- |
| C=CN1CCC(O)CC1=O | C=CN1CCC(O)C=C1O | 0.892 | 0.865 |
| NC(=O)CO[SiH2]O | N=C(O)CO[SiH2]O | 0.562 | 0.553 |
| NC(=O)CO[SiH2]O | NC(O)=CO[SiH2]O | 1.073 | 1.081 |
| CC(=O)OC1CCCCC1S | C=C(O)OC1CCCCC1S | 1.160 | 1.202 |
| COc1csc(OC(C)=O)n1 | C=C(O)Oc1nc(OC)cs1 | 0.932 | 0.993 |